Conformers, calculated (gas phase, atoms numbered as in the SMILES, hydrogens last, ±0.1 kcal/mol):

C#CCNC(=O)CSC:

| conformer | shape | relative energy (kcal/mol) |
| --- | --- | --- |
| 1 | C2-C3-N4-C5 -107°; C3-N4-C5-O6 -9°; N4-C5-C7-S8 -33°; C5-C7-S8-C9 -64° | 0.00 |
| 2 | C2-C3-N4-C5 -152°; C3-N4-C5-O6 -1°; N4-C5-C7-S8 28°; C5-C7-S8-C9 68° | 0.52 |
| 3 | C2-C3-N4-C5 176°; C3-N4-C5-O6 -2°; N4-C5-C7-S8 -35°; C5-C7-S8-C9 163° | 2.71 |
| 4 | C2-C3-N4-C5 -180°; C3-N4-C5-O6 1°; N4-C5-C7-S8 31°; C5-C7-S8-C9 -158° | 2.72 |
| 5 | C2-C3-N4-C5 -119°; C3-N4-C5-O6 -9°; N4-C5-C7-S8 -100°; C5-C7-S8-C9 69° | 3.75 |

C#CCNC(=O)C[SiH3]:

| conformer | shape | relative energy (kcal/mol) |
| --- | --- | --- |
| 1 | C2-C3-N4-C5 -176°; C3-N4-C5-O6 -1°; N4-C5-C7-Si8 -111° | 0.00 |
| 2 | C2-C3-N4-C5 170°; C3-N4-C5-O6 0°; N4-C5-C7-Si8 -114° | 0.04 |
| 3 | C2-C3-N4-C5 147°; C3-N4-C5-O6 2°; N4-C5-C7-Si8 108° | 0.12 |
| 4 | C2-C3-N4-C5 -145°; C3-N4-C5-O6 -3°; N4-C5-C7-Si8 -102° | 0.14 |
| 5 | C2-C3-N4-C5 -122°; C3-N4-C5-O6 -7°; N4-C5-C7-Si8 -110° | 0.19 |

C#CCNC(=O)Cc1ccc(C#N)cc1:

| conformer | shape | relative energy (kcal/mol) |
| --- | --- | --- |
| 1 | C2-C3-N4-C5 165°; C3-N4-C5-O6 0°; N4-C5-C7-C8 -7°; C5-C7-C8-C9 -90° | 0.00 |
| 2 | C2-C3-N4-C5 -180°; C3-N4-C5-O6 3°; N4-C5-C7-C8 102°; C5-C7-C8-C9 -119° | 0.41 |
| 3 | C2-C3-N4-C5 -167°; C3-N4-C5-O6 -2°; N4-C5-C7-C8 -97°; C5-C7-C8-C9 -58° | 0.48 |
| 4 | C2-C3-N4-C5 -102°; C3-N4-C5-O6 -12°; N4-C5-C7-C8 -55°; C5-C7-C8-C9 -60° | 0.64 |
| 5 | C2-C3-N4-C5 -175°; C3-N4-C5-O6 6°; N4-C5-C7-C8 60°; C5-C7-C8-C9 -112° | 0.73 |

C#CCNC(=O)Cc1ccccc1:

| conformer | shape | relative energy (kcal/mol) |
| --- | --- | --- |
| 1 | C2-C3-N4-C5 -168°; C3-N4-C5-O6 0°; N4-C5-C7-C8 7°; C5-C7-C8-C9 -88° | 0.00 |
| 2 | C2-C3-N4-C5 -152°; C3-N4-C5-O6 -1°; N4-C5-C7-C8 5°; C5-C7-C8-C9 -88° | 0.06 |
| 3 | C2-C3-N4-C5 140°; C3-N4-C5-O6 2°; N4-C5-C7-C8 -3°; C5-C7-C8-C9 -93° | 0.10 |

C#CCNC(=O)Cc1cccs1:

| conformer | shape | relative energy (kcal/mol) |
| --- | --- | --- |
| 1 | C2-C3-N4-C5 179°; C3-N4-C5-O6 1°; N4-C5-C7-C8 14°; C5-C7-C8-C9 -92° | 0.00 |
| 2 | C2-C3-N4-C5 148°; C3-N4-C5-O6 0°; N4-C5-C7-C8 -13°; C5-C7-C8-C9 93° | 0.08 |
| 3 | C2-C3-N4-C5 145°; C3-N4-C5-O6 3°; N4-C5-C7-C8 12°; C5-C7-C8-C9 -94° | 0.14 |
| 4 | C2-C3-N4-C5 124°; C3-N4-C5-O6 4°; N4-C5-C7-C8 13°; C5-C7-C8-C9 -92° | 0.18 |

C=C(C)CC(=O)NCF:

| conformer | shape | relative energy (kcal/mol) |
| --- | --- | --- |
| 1 | C1-C2-C4-C5 127°; C2-C4-C5-O6 101°; C4-C5-N7-C8 -12°; C5-N7-C8-F9 -76° | 0.00 |
| 2 | C1-C2-C4-C5 113°; C2-C4-C5-O6 -2°; C4-C5-N7-C8 14°; C5-N7-C8-F9 74° | 1.02 |
| 3 | C1-C2-C4-C5 -135°; C2-C4-C5-O6 -108°; C4-C5-N7-C8 -17°; C5-N7-C8-F9 -84° | 1.02 |
| 4 | C1-C2-C4-C5 4°; C2-C4-C5-O6 -100°; C4-C5-N7-C8 -18°; C5-N7-C8-F9 -92° | 2.19 |